**Horse cut from lithium fluoride, Li26F26, computed**

Root-mean-square spreads of the atoms along three axes (Å): as cut 5.4 × 2.0 × 1.4, relaxed 3.4 × 1.7 × 1.5

Energy released: 24.8 eV, ±2%

**Ladder cut from zinc sulfide, Zn14S14**

Root-mean-square spreads of the atoms along three axes (Å): as cut 4.1 × 3.7 × 0.9, relaxed 3.0 × 2.4 × 1.4

Energy released: 27.7 eV, ±2%

**Pyramid cut from magnesium oxide, Mg26O26, heated, 1.5 ps at each temperature**

{"temperature (K)": "300", "bonds left from before heating": "100%", "pieces": "1", "outcome": "bends but holds"}
{"temperature (K)": "700", "bonds left from before heating": "99%", "pieces": "1", "outcome": "bends but holds"}
{"temperature (K)": "1100", "bonds left from before heating": "97%", "pieces": "1", "outcome": "bends but holds"}
{"temperature (K)": "1600", "bonds left from before heating": "88%", "pieces": "1", "outcome": "bends but holds"}
{"temperature (K)": "2200", "bonds left from before heating": "85%", "pieces": "1", "outcome": "bends but holds"}

Relaxed (Å):
O (-5.48, -3.62, -1.58); Mg (-5.74, -1.95, -0.86); O (-5.70, -0.09, -0.76); Mg (-5.68, 1.75, -1.06); O (-5.39, 3.38, -1.87); Mg (-3.88, -3.82, -0.70); O (-4.16, -2.16, 0.54); Mg (-4.12, -1.98, 2.52); Mg (-4.14, -0.09, 0.42); O (-4.23, -0.04, 2.45); O (-4.18, 2.09, 0.41); Mg (-4.18, 1.83, 2.29); Mg (-3.84, 3.66, -0.94); O (-2.02, -3.75, -0.52); Mg (-2.12, -2.08, 0.56); O (-2.12, -2.04, 2.64); Mg (-1.93, -1.93, 4.64); O (-2.12, 0.02, 0.47); Mg (-2.15, 0.00, 2.67); O (-1.91, 0.02, 4.78); Mg (-2.11, 2.06, 0.55); O (-2.31, 2.11, 2.70); Mg (-1.80, 1.90, 4.58); O (-1.99, 3.69, -0.60); Mg (-0.18, -3.66, -0.54); O (-0.09, -2.02, 0.52); Mg (-0.08, -2.00, 2.57); O (0.01, -2.10, 4.64); Mg (-0.10, 0.01, 0.55); O (-0.09, 0.02, 2.57); Mg (0.12, -0.04, 4.98); O (1.13, 1.05, 6.41); O (-0.06, 2.07, 0.61); Mg (0.06, 2.05, 2.59); O (-0.01, 2.30, 4.49); Mg (-0.14, 3.66, -0.50); O (1.67, -3.85, -0.74); Mg (1.95, -2.10, 0.50); O (1.96, -2.14, 2.45); Mg (1.91, -2.02, 4.35); O (1.94, 0.00, 0.47); Mg (1.99, -0.03, 2.52); O (2.17, -0.16, 4.46); Mg (2.04, 2.10, 0.63); O (2.08, 1.99, 2.60); Mg (1.88, 1.78, 4.65); O (1.72, 3.87, -0.62); Mg (3.27, -3.42, -1.43); O (3.76, -1.83, -0.73); Mg (3.58, 0.01, -0.53); O (3.81, 1.85, -0.63); Mg (3.33, 3.45, -1.31)

**Rocket cut from zinc oxide, Zn13O13, heated, 1.5 ps at each temperature**

| temperature (K) | bonds left from before heating | pieces | outcome |
| --- | --- | --- | --- |
| 300 | 97% | 1 | bends but holds |
| 700 | 97% | 1 | bends but holds |
| 1100 | 91% | 1 | bends but holds |
| 1600 | 75% | 1 | rearranges |
| 2200 | 56% | 1 | loses its order and draws into a ball |

**Snake cut from gold, Au32**

Root-mean-square spreads of the atoms along three axes (Å): as cut 6.9 × 2.1 × 1.1, relaxed 2.9 × 2.0 × 1.9

Energy released: 16.9 eV, error not measured

As cut (Å):
Au (-1.98, -0.03, -2.00); Au (-0.03, -2.02, -2.04); Au (0.00, -0.01, -0.00); Au (-0.00, 2.02, -2.01); Au (2.01, -0.00, -2.03); Au (2.04, 2.00, -0.02); Au (2.02, 4.08, -2.00); Au (4.05, 1.99, -2.05); Au (4.04, 3.99, 0.00); Au (6.10, 2.05, -0.03); Au (6.06, 4.01, -2.02); Au (8.11, 0.02, -0.01); Au (8.07, 2.03, -2.04); Au (8.08, 4.01, 0.02); Au (10.10, -2.01, 0.00); Au (10.13, 0.01, -2.06); Au (10.13, 2.06, 0.00); Au (12.13, -4.05, 0.02); Au (12.13, -2.03, -2.02); Au (12.14, 0.04, -0.03); Au (14.15, -6.09, -0.01); Au (14.16, -4.05, -1.97); Au (14.16, -2.02, -0.03); Au (16.20, -6.09, -2.06); Au (16.21, -4.05, 0.02); Au (16.17, -2.01, -2.04); Au (18.21, -4.09, -2.04); Au (18.22, -4.07, 2.03); Au (18.21, -2.03, -0.01); Au (18.18, 0.00, -1.98); Au (20.22, -4.03, 0.01); Au (20.22, -2.03, -2.03)

Relaxed (Å):
Au (4.86, -2.67, -2.27); Au (6.77, -1.15, -3.36); Au (6.83, -2.26, -0.50); Au (5.17, -0.18, -1.33); Au (9.03, -1.52, 0.89); Au (7.03, 0.29, 0.64); Au (5.60, 2.30, -0.54); Au (7.07, 1.46, -2.67); Au (7.59, 2.94, 1.18); Au (9.43, 1.05, 1.73); Au (7.71, 3.79, -1.44); Au (9.06, 0.12, -3.93); Au (9.62, 2.62, -2.94); Au (9.96, 2.97, -0.20); Au (10.27, 0.48, -1.29); Au (11.67, 0.99, -3.73); Au (11.97, 1.42, 0.73); Au (11.45, -1.83, -0.63); Au (9.03, -1.87, -2.03); Au (13.15, 0.47, -1.49); Au (9.03, -4.00, -0.33); Au (10.35, -4.17, -2.87); Au (11.28, -0.80, 2.28); Au (11.54, -4.97, -0.60); Au (10.99, -3.46, 1.58); Au (11.16, -1.71, -3.70); Au (12.95, -3.39, -2.46); Au (13.26, -2.56, 2.83); Au (13.71, -0.69, 0.91); Au (13.72, -0.90, -3.76); Au (13.61, -3.46, 0.29); Au (14.77, -1.71, -1.40)

**Spider cut from different solids and heated, 1.5 ps at each temperature**

| cut from | atoms | 300 K | 700 K | 1100 K | 1600 K | 2200 K |
| --- | --- | --- | --- | --- | --- | --- |
| diamond | C22H28 | holds its shape | holds its shape | holds its shape | holds its shape | holds its shape |
| table salt | Na18Cl18 | bends but holds | bends but holds | rearranges | loses its order | loses its order and sheds a piece |
| silver chloride | Ag17Cl17 | loses its shape without heat | loses its shape without heat | loses its shape without heat | loses its shape without heat | loses its shape without heat |
| copper | Cu60 | loses its shape without heat | loses its shape without heat | loses its shape without heat | loses its shape without heat | loses its shape without heat |
| silver | Ag52 | loses its shape without heat | loses its shape without heat | loses its shape without heat | loses its shape without heat | loses its shape without heat |
| magnesium oxide | Mg15O15 | bends but holds | bends but holds | bends but holds | rearranges | rearranges |
| germanium | Ge18H24 | holds its shape | holds its shape | holds its shape | holds its shape | holds its shape |
| silicon | H30Si27 | holds its shape | holds its shape | holds its shape | holds its shape | holds its shape |
| silicon carbide | C11H26Si10 | holds its shape | holds its shape | holds its shape | holds its shape | holds its shape |
| lithium fluoride | Li17F17 | loses its shape without heat | loses its shape without heat | loses its shape without heat | loses its shape without heat | loses its shape without heat |
| potassium bromide | K18Br18 | bends but holds | bends but holds | bends but holds | loses its order | loses its order and draws into a ball |
| cubic boron nitride | B12H26N12 | holds its shape | holds its shape | holds its shape | holds its shape | holds its shape |
| zinc sulfide | Zn13S13 | loses its shape without heat | loses its shape without heat | loses its shape without heat | loses its shape without heat | loses its shape without heat |